Computed bond strengths of C=CC(O)OCC=Cc1ccc(N)cc1 (isolated molecules, 298.15 K, ±0.6 kcal/mol):

bond,radicals formed,bond dissociation enthalpy (kcal/mol)
C-C,[CH]=CCOC(O)C=C + Nc1cc[c]cc1,118.6
C-H,C=CC(O)OCC=Cc1c[c]c(N)cc1 + [H],113.1
C-H,C=CC(O)OCC=Cc1[c]cc(N)cc1 + [H],112.0
C-H,[CH]=CC(O)OCC=Cc1ccc(N)cc1 + [H],111.5
C-H,C=[C]C(O)OCC=Cc1ccc(N)cc1 + [H],110.6
C-H,C=CC(O)OC[C]=Cc1ccc(N)cc1 + [H],109.5
O-H,C=CC([O])OCC=Cc1ccc(N)cc1 + [H],106.3
C-N,C=CC(O)OCC=Cc1cc[c]cc1 + [NH2],104.7
C-H,C=CC(O)OCC=[C]c1ccc(N)cc1 + [H],103.6
C-C,[CH]=C + Nc1ccc(C=CCO[CH]O)cc1,99.4
C-C,[CH2]OC(O)C=C + [CH]=Cc1ccc(N)cc1,98.7
N-H,C=CC(O)OCC=Cc1ccc([NH])cc1 + [H],89.0
C-H,C=C[C](O)OCC=Cc1ccc(N)cc1 + [H],84.0
C-O,C=C[CH]OCC=Cc1ccc(N)cc1 + [OH],83.9
C-H,C=CC(O)O[CH]C=Cc1ccc(N)cc1 + [H],77.5
C-O,C=C[CH]O + Nc1ccc(C=CC[O])cc1,74.6
C-O,C=CC([O])O + [CH2]C=Cc1ccc(N)cc1,66.9